**Isomers of C7H18NOP, calculated (gas phase, 298.15 K, machine-learned potential, ±0.5 kcal/mol)**

| isomer | enthalpy above the lowest of these (kcal/mol) |
| --- | --- |
| C[C@H](CCCN)P(C)(C)=O | 0.0 |
| CN(C)CCCP(C)(C)=O | 10.5 |
| CC(C)C[C@](N)(O)P(C)C | 31.2 |
| CN(C)[C@H](CO)CP(C)C | 49.6 |
| COCC[C@H](CN)P(C)C | 50.7 |